Calculated positions (Å), relaxed positions (Å), forces (eV/Å, ±0.009) and work on the way back, half of force times distance (eV), distorted molecules. Atoms in the order of the SMILES, hydrogens last

CCCC(=O)OCc1ccc(C(F)(F)F)cc1

C1: at (2.395, -0.568, 0.747); relaxed (2.376, -0.543, 0.753); force (-0.496, 1.307, -0.256); work (0.020)
C2: at (2.045, -0.983, 2.142); relaxed (2.012, -1.003, 2.157); force (-1.818, -1.447, 0.318); work (0.047)
C3: at (1.501, 0.115, 3.040); relaxed (1.510, 0.143, 3.040); force (0.886, 1.268, -0.127); work (0.022)
C4: at (0.344, 0.845, 2.408); relaxed (0.336, 0.838, 2.411); force (-0.077, -1.781, 0.655); work (0.008)
O5: at (0.323, 1.975, 2.068); relaxed (0.313, 1.983, 2.036); force (0.083, 2.042, -0.644); work (0.018)
O6: at (-0.705, 0.012, 2.267); relaxed (-0.711, -0.005, 2.279); force (-0.181, -0.874, 0.356); work (0.010)
C7: at (-1.833, 0.490, 1.533); relaxed (-1.818, 0.504, 1.509); force (2.269, 1.514, -1.801); work (0.049)
C8: at (-1.513, 0.336, 0.030); relaxed (-1.539, 0.343, 0.043); force (-1.186, -0.296, 1.607); work (0.025)
C9: at (-1.106, 1.391, -0.742); relaxed (-1.079, 1.412, -0.720); force (1.072, 2.381, 1.062); work (0.051)
C10: at (-0.752, 1.219, -2.063); relaxed (-0.767, 1.234, -2.064); force (-0.442, 0.016, 0.240); work (0.003)
C11: at (-0.914, -0.035, -2.613); relaxed (-0.910, -0.020, -2.642); force (0.843, 1.106, -2.027); work (0.039)
C12: at (-0.646, -0.189, -4.100); relaxed (-0.612, -0.221, -4.098); force (2.167, -1.231, 0.738); work (0.057)
F13: at (-1.726, -0.141, -4.812); relaxed (-1.727, -0.175, -4.843); force (-1.211, 0.098, -0.796); work (0.011)
F14: at (0.217, 0.728, -4.595); relaxed (0.214, 0.712, -4.577); force (-0.510, -0.315, 0.428); work (0.007)
F15: at (-0.055, -1.421, -4.343); relaxed (-0.045, -1.411, -4.329); force (-0.577, 1.055, 0.161); work (0.004)
C16: at (-1.356, -1.086, -1.878); relaxed (-1.373, -1.097, -1.891); force (-0.561, -2.129, -0.544); work (0.020)
C17: at (-1.679, -0.900, -0.561); relaxed (-1.686, -0.911, -0.553); force (-0.265, -1.125, 0.910); work (0.011)
H18: at (1.494, -0.142, 0.247); relaxed (1.506, -0.144, 0.229); force (0.628, -0.403, 0.122); work (0.003)
H19: at (2.777, -1.397, 0.176); relaxed (2.766, -1.370, 0.162); force (0.074, -0.193, -0.244); work (-0.001)
H20: at (3.137, 0.233, 0.777); relaxed (3.133, 0.241, 0.781); force (0.076, -0.083, -0.181); work (-0.001)
H21: at (2.881, -1.422, 2.652); relaxed (2.882, -1.448, 2.642); force (0.455, -0.332, 0.152); work (0.004)
H22: at (1.237, -1.770, 2.062); relaxed (1.245, -1.775, 2.109); force (0.894, 0.577, 0.220); work (0.007)
H23: at (1.193, -0.257, 4.019); relaxed (1.207, -0.239, 4.014); force (0.068, -0.102, -0.135); work (0.000)
H24: at (2.305, 0.880, 3.177); relaxed (2.285, 0.893, 3.182); force (-0.681, -0.495, 0.084); work (0.004)
H25: at (-1.948, 1.542, 1.771); relaxed (-1.990, 1.546, 1.769); force (-0.319, 0.121, 0.005); work (0.007)
H26: at (-2.659, -0.072, 1.815); relaxed (-2.665, -0.102, 1.816); force (-1.333, -1.053, 0.565); work (0.020)
H27: at (-0.925, 2.389, -0.239); relaxed (-0.941, 2.377, -0.254); force (-0.381, -1.255, -0.715); work (0.016)
H28: at (-0.414, 2.048, -2.643); relaxed (-0.402, 2.062, -2.652); force (0.198, 0.271, -0.296); work (0.004)
H29: at (-1.480, -2.082, -2.346); relaxed (-1.482, -2.070, -2.348); force (0.124, 0.813, 0.353); work (0.004)
H30: at (-2.041, -1.762, 0.020); relaxed (-2.038, -1.745, 0.039); force (0.204, 0.546, -0.208); work (0.003)

Sum of the work: 0.473 eV. Energy above the relaxed shape: 0.472 eV

CP(C)c1cccc(CBr)c1

C1: at (-0.015, -1.866, -2.305); relaxed (-0.034, -1.803, -2.303); force (2.105, 1.605, -0.676); work (0.030)
P2: at (-0.944, -1.965, -0.748); relaxed (-1.003, -1.971, -0.749); force (-1.009, 1.445, -0.061); work (0.025)
C3: at (-2.384, -0.793, -1.216); relaxed (-2.446, -0.923, -1.196); force (-1.719, -5.840, 1.645); work (0.449)
C4: at (-0.035, -0.774, 0.376); relaxed (-0.088, -0.813, 0.340); force (-0.308, -1.409, -0.258); work (0.040)
C5: at (0.364, -1.360, 1.621); relaxed (0.291, -1.258, 1.607); force (1.356, 8.246, 0.844); work (0.365)
C6: at (0.887, -0.484, 2.710); relaxed (0.977, -0.418, 2.481); force (-3.399, 6.596, -16.834); work (1.992)
C7: at (1.435, 0.888, 2.038); relaxed (1.290, 0.877, 2.096); force (-1.657, -2.573, 5.782); work (0.302)
C8: at (0.981, 1.275, 0.786); relaxed (0.923, 1.341, 0.832); force (2.472, 5.547, 4.153); work (0.207)
C9: at (1.325, 2.831, 0.491); relaxed (1.252, 2.731, 0.413); force (-7.012, -5.554, -7.760); work (0.836)
Br10: at (-0.337, 3.991, 0.690); relaxed (-0.221, 3.961, 0.823); force (1.513, -0.787, 0.141); work (0.109)
C11: at (0.194, 0.569, 0.004); relaxed (0.238, 0.493, -0.032); force (-0.033, -4.078, 0.703); work (0.142)
H12: at (0.016, -0.783, -2.689); relaxed (0.065, -0.766, -2.626); force (0.245, -1.347, 0.685); work (0.016)
H13: at (1.060, -2.223, -2.125); relaxed (0.958, -2.226, -2.158); force (-1.485, 0.500, -0.392); work (0.081)
H14: at (-0.432, -2.402, -3.152); relaxed (-0.534, -2.369, -3.089); force (-0.229, -0.471, 0.299); work (0.013)
H15: at (-2.286, 0.084, -1.704); relaxed (-2.150, 0.047, -1.596); force (0.892, 3.168, -0.840); work (-0.043)
H16: at (-3.010, -0.860, -0.283); relaxed (-3.066, -0.768, -0.315); force (0.513, 0.977, -0.900); work (0.045)
H17: at (-3.010, -1.417, -1.934); relaxed (-3.041, -1.446, -1.945); force (0.698, 0.467, 0.669); work (-0.021)
H18: at (0.082, -2.236, 1.925); relaxed (0.048, -2.269, 1.906); force (-1.546, -5.270, 0.947); work (0.104)
H19: at (1.291, -0.806, 3.427); relaxed (1.265, -0.776, 3.459); force (5.197, -4.421, 10.735); work (0.038)
H20: at (1.867, 1.625, 2.917); relaxed (1.819, 1.534, 2.773); force (-0.812, -1.627, -2.884); work (0.301)
H21: at (2.110, 3.062, 0.987); relaxed (2.110, 3.133, 0.941); force (4.990, 2.426, 3.022); work (0.017)
H22: at (1.397, 2.627, -0.777); relaxed (1.399, 2.818, -0.658); force (0.469, 1.781, 3.525); work (0.380)
H23: at (0.080, 0.947, -0.935); relaxed (-0.049, 0.868, -1.008); force (-1.244, 0.618, -2.542); work (0.149)

Sum of the work: 5.578 eV. Energy above the relaxed shape: 5.716 eV

FC(F)(F)/C=C\[C@H]1C[C@@H]1S

F1: at (-1.485, 0.084, -2.338); relaxed (-1.485, 0.084, -2.338); force (-0.470, -1.479, 0.093); work (0.000)
C2: at (-1.385, -1.119, -1.752); relaxed (-1.385, -1.119, -1.752); force (-0.714, -0.806, -1.632); work (0.000)
F3: at (-2.553, -2.157, -2.515); relaxed (-2.283, -1.917, -2.340); force (3.424, 3.043, 2.256); work (1.025)
F4: at (-0.169, -1.593, -2.069); relaxed (-0.169, -1.593, -2.069); force (-1.538, -0.108, -0.131); work (0.000)
C5: at (-1.613, -1.064, -0.277); relaxed (-1.613, -1.064, -0.277); force (-0.876, -0.748, -0.371); work (0.000)
C6: at (-0.863, -0.341, 0.557); relaxed (-0.863, -0.341, 0.557); force (0.192, 0.108, -0.205); work (0.000)
C7: at (0.281, 0.504, 0.198); relaxed (0.281, 0.504, 0.198); force (0.007, 0.012, -0.012); work (0.000)
C8: at (0.559, 1.731, 1.034); relaxed (0.559, 1.731, 1.034); force (-0.002, 0.003, 0.014); work (0.000)
C9: at (1.453, 0.538, 1.157); relaxed (1.453, 0.538, 1.157); force (0.012, 0.016, 0.018); work (0.000)
S10: at (3.104, 0.702, 0.521); relaxed (3.104, 0.702, 0.521); force (-0.005, -0.011, -0.015); work (0.000)
H11: at (-2.437, -1.662, 0.081); relaxed (-2.437, -1.662, 0.081); force (0.015, 0.011, 0.002); work (0.000)
H12: at (-1.114, -0.378, 1.612); relaxed (-1.114, -0.378, 1.612); force (-0.040, -0.033, -0.030); work (0.000)
H13: at (0.541, 0.575, -0.847); relaxed (0.541, 0.575, -0.847); force (-0.001, 0.004, 0.006); work (0.000)
H14: at (-0.110, 1.941, 1.855); relaxed (-0.110, 1.941, 1.855); force (0.010, -0.002, -0.012); work (0.000)
H15: at (0.945, 2.594, 0.513); relaxed (0.945, 2.594, 0.513); force (-0.006, -0.013, 0.002); work (0.000)
H16: at (1.356, -0.051, 2.057); relaxed (1.356, -0.051, 2.057); force (-0.006, -0.007, 0.008); work (0.000)
H17: at (3.220, -0.541, 0.036); relaxed (3.220, -0.541, 0.036); force (-0.001, 0.010, 0.010); work (0.000)

Sum of the work: 1.025 eV. Energy above the relaxed shape: 1.517 eV